# Computed torsional profiles of C1=C[C@@H]2C(=C1)C=C[C@@H]2Oc1ccccc1 (isolated molecules, the rest relaxed at each angle, atoms numbered as in the SMILES, hydrogens last, machine-learned potential, ±0.004 eV)

| C8-O9-C10-C11 angle (degrees) | torsional energy (eV) |
| --- | --- |
| 0 | 0.000 |
| 60 | 0.141 |
| 120 | 0.077 |
| 180 | 0.000 |
| 240 | 0.147 |
| 300 | 0.074 |